# Computed electron affinities of radicals (gas phase, 298.15 K, ±2 kJ/mol)

radical	anion	electron affinity (kJ/mol)
CCC([O])Cc1ccc(C)cc1	CCC([O-])Cc1ccc(C)cc1	215